## Geometry (computed, isolated molecules, Å, at the energy minimum)

27
C12H12O3
C -0.063 -1.469 -1.147
O 0.273 -1.531 2.276
H 1.140 -1.996 -2.837
O -0.695 0.008 4.936
C -0.405 -0.617 1.863
O -0.741 1.747 1.948
H -0.617 1.899 -2.927
C 0.524 -1.231 -2.382
H 0.104 -2.413 -0.642
C 0.941 0.907 3.438
H 0.959 1.282 -4.638
C 0.331 -0.019 -3.047
H -1.852 -1.785 0.873
C 0.456 0.306 4.736
H 1.181 1.957 3.605
C -0.124 0.803 2.377
C -0.864 -0.500 -0.543
C -0.461 0.949 -2.433
H 0.383 -0.292 -5.177
C -1.476 -0.766 0.815
H -1.648 1.485 -0.725
H 1.223 0.167 5.514
H 1.969 -0.150 -4.433
H -2.280 -0.060 1.009
C -1.050 0.716 -1.194
H 1.846 0.382 3.130
C 0.946 0.221 -4.397
SMILES: Cc1ccc(CC(=O)C(=O)CC=O)cc1

53
C18H30N2O2S
H 0.755 -1.359 2.063
H -1.487 4.491 3.479
S -1.508 -0.653 1.646
C 0.253 -2.579 -4.096
C -0.808 -0.278 -4.523
H -1.777 1.162 0.202
H -2.881 0.127 -4.305
C 0.319 -3.013 -1.017
C -1.467 2.548 2.424
N -0.573 2.983 4.759
H -1.513 -1.721 -3.118
H 0.583 1.269 -0.777
H -1.870 0.953 -3.138
C 1.525 -2.660 -3.233
H 0.894 -0.259 0.062
H -2.071 1.788 2.920
C -0.970 3.540 3.451
H 1.550 -4.646 -1.178
C -0.058 -0.971 2.681
H 1.996 -1.737 -1.317
H -0.366 -1.772 3.352
H -0.791 3.647 5.492
C 0.389 0.256 3.460
H 0.086 2.650 0.971
H 1.588 0.991 1.873
H -0.328 -3.496 -4.018
H 1.248 -0.016 4.080
H 0.489 -2.418 -5.145
C 0.807 1.394 2.528
O -0.590 -0.314 -1.377
C -0.339 1.882 1.631
C -0.890 0.781 0.716
C -0.556 -1.399 -3.533
H -0.399 0.586 4.134
H -0.513 -3.429 -1.600
C 1.122 -2.056 -1.887
H 1.914 -3.675 -3.147
C -1.936 0.659 -4.185
N 1.201 -4.034 -0.451
H 0.684 -4.621 0.190
H 0.958 -0.077 -2.709
C 1.437 2.586 3.257
H -0.132 -2.461 -0.193
H 2.034 3.151 2.536
H -1.917 1.524 -4.840
C 0.276 -0.861 -2.348
O -0.115 -0.124 -5.506
H 2.313 -2.054 -3.683
C 0.105 0.373 -0.357
C 0.453 3.547 3.869
H -2.121 3.063 1.718
H 2.125 2.227 4.027
H 0.872 4.503 4.160
SMILES: CC(=O)[C@H]1CC[C@H](CN)[C@@H]1OC[C@H]1SCC[C@@H]2C[C@@H]3N[C@@H]3C[C@@H]21

37
C15H18ClNS2
H 1.977 -2.148 -4.766
C -2.224 2.299 0.990
H 3.889 -3.544 -4.078
C 1.286 -1.814 -2.767
C 0.596 -1.478 -0.386
N -1.004 0.244 0.274
C 2.150 -2.338 -3.716
C -2.486 1.609 2.325
H -2.598 4.287 1.789
C 3.439 -3.401 -1.982
H -1.851 4.261 0.190
H -0.428 -0.272 2.233
C 3.224 -3.129 -3.333
H -3.390 -0.162 1.495
H -2.720 -0.391 3.108
H 0.425 -1.242 -3.084
H 0.033 4.768 1.560
C -2.556 0.101 2.149
H 0.521 -2.007 0.552
C 2.568 -2.854 -1.039
S 4.773 -4.407 -1.425
H -1.682 1.845 3.026
S 0.470 2.453 1.060
C -0.471 3.832 1.787
C 1.482 -2.044 -1.400
C -0.072 -0.324 -0.575
H -0.508 3.714 2.868
H 0.099 0.260 -1.473
H -3.413 1.997 2.752
H -3.104 2.185 0.353
H -1.352 -1.485 1.336
H 5.242 -4.658 -2.652
C -1.029 1.683 0.266
C -1.868 3.770 1.165
H -1.027 1.995 -0.778
Cl 2.873 -3.187 0.635
C -1.266 -0.419 1.540
SMILES: Sc1cccc(/C=C/N2CCC[C@H]3CCS[C@H]32)c1Cl